Conformers, computed (gas phase, atoms numbered as in the SMILES, hydrogens last, from a machine-learned potential, ±0.004 eV)

CC(=O)CN[C@@H](CO)C(=O)O

{"conformer": "1", "shape": "C1-C2-C4-N5 175°; C2-C4-N5-C6 -66°; C4-N5-C6-C7 142°; N5-C6-C7-O8 -49°; C6-C7-O8-H21 -42°; hydrogen bond N5-H···O8 2.21 Å; hydrogen bond O8-H···O3 2.15 Å; hydrogen bond O11-H···N5 1.92 Å", "energy_above_the_lowest_ev": 0.000}
{"conformer": "2", "shape": "C1-C2-C4-N5 167°; C2-C4-N5-C6 164°; C4-N5-C6-C7 167°; N5-C6-C7-O8 -57°; C6-C7-O8-H21 44°; hydrogen bond O8-H···N5 2.24 Å", "energy_above_the_lowest_ev": 0.041}
{"conformer": "3", "shape": "C1-C2-C4-N5 167°; C2-C4-N5-C6 -83°; C4-N5-C6-C7 -79°; N5-C6-C7-O8 -55°; C6-C7-O8-H21 39°; hydrogen bond O8-H···N5 2.20 Å", "energy_above_the_lowest_ev": 0.061}
{"conformer": "4", "shape": "C1-C2-C4-N5 -178°; C2-C4-N5-C6 89°; C4-N5-C6-C7 -57°; N5-C6-C7-O8 -63°; C6-C7-O8-H21 74°; hydrogen bond O8-H···O3 1.89 Å", "energy_above_the_lowest_ev": 0.076}
{"conformer": "5", "shape": "C1-C2-C4-N5 -175°; C2-C4-N5-C6 -96°; C4-N5-C6-C7 70°; N5-C6-C7-O8 58°; C6-C7-O8-H21 -72°; hydrogen bond O8-H···O3 1.91 Å; hydrogen bond O11-H···O8 1.75 Å", "energy_above_the_lowest_ev": 0.085}

SC1=CCC[C@@H]1Oc1ccccc1

{"conformer": "1", "shape": "H14-S1-C2-C3 154°; C5-C6-O7-C8 78°; C6-O7-C8-C9 0°", "energy_above_the_lowest_ev": 0.000}
{"conformer": "2", "shape": "H14-S1-C2-C3 147°; C5-C6-O7-C8 77°; C6-O7-C8-C9 176°", "energy_above_the_lowest_ev": 0.018}
{"conformer": "3", "shape": "H14-S1-C2-C3 -4°; C5-C6-O7-C8 79°; C6-O7-C8-C9 -3°", "energy_above_the_lowest_ev": 0.072}
{"conformer": "4", "shape": "H14-S1-C2-C3 155°; C5-C6-O7-C8 80°; C6-O7-C8-C9 69°", "energy_above_the_lowest_ev": 0.075}
{"conformer": "5", "shape": "H14-S1-C2-C3 163°; C5-C6-O7-C8 -55°; C6-O7-C8-C9 -22°", "energy_above_the_lowest_ev": 0.084}

C=CC[C@@](N)(O)Cc1ccc(F)cc1

{"conformer": "1", "shape": "C1-C2-C3-C4 -108°; C2-C3-C4-N5 62°; C3-C4-N5-H20 -165°; C3-C4-O6-H22 -84°; C3-C4-C7-C8 174°", "energy_above_the_lowest_ev": 0.000}
{"conformer": "2", "shape": "C1-C2-C3-C4 102°; C2-C3-C4-N5 -179°; C3-C4-N5-H20 57°; C3-C4-O6-H22 46°; C3-C4-C7-C8 47°", "energy_above_the_lowest_ev": 0.013}
{"conformer": "3", "shape": "C1-C2-C3-C4 -106°; C2-C3-C4-N5 -60°; C3-C4-N5-H20 -176°; C3-C4-O6-H22 -60°; C3-C4-C7-C8 174°", "energy_above_the_lowest_ev": 0.015}
{"conformer": "4", "shape": "C1-C2-C3-C4 -136°; C2-C3-C4-N5 -173°; C3-C4-N5-H20 -55°; C3-C4-O6-H22 -74°; C3-C4-C7-C8 65°", "energy_above_the_lowest_ev": 0.024}

CP(C)[C@@H](O)C(=O)CO

{"conformer": "1", "shape": "C1-P2-C4-O5 -54°; P2-C4-O5-H17 119°; P2-C4-C6-O7 -119°; C4-C6-C8-O9 177°; C6-C8-O9-H20 3°; hydrogen bond O5-H···O7 2.00 Å; hydrogen bond O9-H···O7 2.04 Å", "energy_above_the_lowest_ev": 0.000}
{"conformer": "2", "shape": "C1-P2-C4-O5 51°; P2-C4-O5-H17 114°; P2-C4-C6-O7 -116°; C4-C6-C8-O9 14°; C6-C8-O9-H20 -72°; hydrogen bond O5-H···O7 1.99 Å", "energy_above_the_lowest_ev": 0.010}
{"conformer": "3", "shape": "C1-P2-C4-O5 172°; P2-C4-O5-H17 -39°; P2-C4-C6-O7 74°; C4-C6-C8-O9 174°; C6-C8-O9-H20 7°; hydrogen bond O9-H···O7 2.02 Å", "energy_above_the_lowest_ev": 0.090}

O=N[C@@H](Br)CCF

{"conformer": "1", "shape": "O1-N2-C3-Br4 115°; N2-C3-C5-C6 179°; C3-C5-C6-F7 -60°", "energy_above_the_lowest_ev": 0.000}
{"conformer": "2", "shape": "O1-N2-C3-Br4 -115°; N2-C3-C5-C6 174°; C3-C5-C6-F7 -60°", "energy_above_the_lowest_ev": 0.013}
{"conformer": "3", "shape": "O1-N2-C3-Br4 110°; N2-C3-C5-C6 70°; C3-C5-C6-F7 63°", "energy_above_the_lowest_ev": 0.019}
{"conformer": "4", "shape": "O1-N2-C3-Br4 2°; N2-C3-C5-C6 -72°; C3-C5-C6-F7 61°", "energy_above_the_lowest_ev": 0.022}
{"conformer": "5", "shape": "O1-N2-C3-Br4 116°; N2-C3-C5-C6 180°; C3-C5-C6-F7 -176°", "energy_above_the_lowest_ev": 0.057}

CC(=O)N[C@@H]1C[C@H](Cc2ccccc2)OC1=O

{"conformer": "1", "shape": "C1-C2-N4-C5 -172°; C2-N4-C5-C6 -74°; C6-C7-C8-C9 -51°; C7-C8-C9-C10 102°", "energy_above_the_lowest_ev": 0.000}
{"conformer": "2", "shape": "C1-C2-N4-C5 180°; C2-N4-C5-C6 -72°; C6-C7-C8-C9 -52°; C7-C8-C9-C10 -77°", "energy_above_the_lowest_ev": 0.011}
{"conformer": "3", "shape": "C1-C2-N4-C5 -174°; C2-N4-C5-C6 -73°; C6-C7-C8-C9 66°; C7-C8-C9-C10 -100°", "energy_above_the_lowest_ev": 0.012}
{"conformer": "4", "shape": "C1-C2-N4-C5 -172°; C2-N4-C5-C6 -76°; C6-C7-C8-C9 174°; C7-C8-C9-C10 -99°", "energy_above_the_lowest_ev": 0.028}